One bond to hydrogen stretched or pressed, calculated positions (Å) and forces (eV/Å, ±0.009). Atoms in the order of the SMILES, hydrogens last

molecule,bond,relaxed length (Å),length (Å),"force on H, away from its neighbour (eV/Å)",energy above the relaxed shape (eV)
CCCC(=N)OCc1ccc(Cl)cc1,C2–H18,1.091,1.417,-4.428,0.984
C[S@@](=O)[C@@H]1C=C(Cc2ccccc2)C1,C10–H23,1.081,1.298,-4.182,0.554

# CCCC(=N)OCc1ccc(Cl)cc1

atom x y z Fx Fy Fz
C1 0.133 1.995 1.364 -0.305 -0.149 -0.100
C2 -0.460 1.122 2.461 -3.060 -1.236 -1.071
C3 0.440 -0.061 2.824 -0.349 -0.100 -0.120
C4 0.737 -0.919 1.628 -0.053 -0.042 -0.047
N5 1.856 -1.132 1.067 -0.001 -0.004 0.002
O6 -0.402 -1.461 1.149 0.039 -0.046 -0.003
C7 -0.304 -2.136 -0.117 0.035 0.036 0.011
C8 -0.331 -1.145 -1.245 -0.015 -0.003 -0.001
C9 -1.522 -0.491 -1.561 0.029 -0.008 0.005
C10 -1.569 0.458 -2.573 -0.004 0.020 -0.019
C11 -0.406 0.746 -3.277 -0.024 -0.015 0.009
Cl12 -0.453 1.923 -4.547 0.001 0.007 -0.004
C13 0.790 0.105 -2.986 0.013 0.004 -0.003
C14 0.821 -0.837 -1.963 -0.011 -0.002 -0.005
H15 1.124 2.356 1.645 0.005 -0.031 0.074
H16 0.235 1.440 0.430 0.013 0.019 0.013
H17 -0.497 2.861 1.171 0.006 -0.007 0.001
H18 -1.723 0.627 2.051 3.928 1.565 1.315
H19 -0.627 1.714 3.361 -0.278 -0.094 -0.072
H20 1.384 0.296 3.235 0.003 0.082 -0.009
H21 -0.046 -0.678 3.581 0.012 0.017 -0.007
H22 2.587 -0.645 1.573 0.023 0.012 0.009
H23 -1.180 -2.778 -0.145 -0.017 -0.010 0.004
H24 0.601 -2.737 -0.141 0.003 -0.009 -0.008
H25 -2.422 -0.724 -1.007 -0.010 0.001 0.010
H26 -2.489 0.966 -2.821 0.016 -0.006 0.002
H27 1.680 0.345 -3.548 0.000 0.003 0.005
H28 1.751 -1.323 -1.704 0.003 -0.003 0.002

# C[S@@](=O)[C@@H]1C=C(Cc2ccccc2)C1

atom x y z Fx Fy Fz
C1 -2.610 -3.099 -0.562 -0.009 -0.002 0.022
S2 -2.466 -1.789 0.661 -0.002 0.005 0.003
O3 -3.292 -2.202 1.821 -0.004 -0.003 0.001
C4 -0.748 -2.122 1.088 -0.002 -0.001 -0.013
C5 -0.185 -1.118 2.064 -0.016 -0.024 0.019
C6 0.685 -0.608 1.179 0.032 0.029 -0.037
C7 1.677 0.503 1.187 0.001 -0.009 0.008
C8 1.352 1.515 0.114 0.045 0.012 -0.063
C9 0.200 2.295 0.220 -0.234 0.133 0.044
C10 -0.135 3.202 -0.777 -3.080 2.049 0.352
C11 0.677 3.337 -1.899 -0.183 0.176 -0.061
C12 1.824 2.563 -2.015 -0.008 -0.032 0.068
C13 2.158 1.657 -1.012 0.014 -0.017 0.005
C14 0.263 -1.535 0.055 -0.019 0.018 0.028
H15 -3.624 -3.066 -0.950 -0.005 0.001 0.001
H16 -1.896 -2.929 -1.366 0.016 -0.002 -0.016
H17 -2.430 -4.052 -0.067 0.001 -0.001 -0.002
H18 -0.657 -3.179 1.340 0.002 -0.005 0.000
H19 -0.432 -0.905 3.093 0.000 0.006 0.007
H20 2.679 0.103 1.012 -0.014 0.008 -0.002
H21 1.680 0.975 2.171 -0.002 0.001 -0.001
H22 -0.440 2.182 1.086 -0.001 -0.010 0.014
H23 -1.209 3.921 -0.662 3.461 -2.319 -0.368
H24 0.416 4.041 -2.676 0.015 -0.013 0.006
H25 2.460 2.662 -2.884 -0.010 0.012 -0.004
H26 3.054 1.056 -1.106 -0.006 0.003 0.004
H27 -0.193 -1.039 -0.804 -0.005 0.000 -0.010
H28 1.013 -2.245 -0.290 0.014 -0.018 -0.007